Computed tautomers (isolated molecules, 298.15 K, ±0.3 to 0.8 kcal/mol):

tautomer A                           tautomer B                           ΔH (A to B) (kcal/mol)  ΔG (A to B) (kcal/mol)
COc1cc([N+](=O)[O-])n[nH]1           COc1cc([N+](=O)[O-])[nH]n1           -2.0                    -1.8
COc1cc([N+](=O)[O-])n[nH]1           COC1=CC(=[N+]([O-])O)N=N1            22.6                    22.9
COc1cc([N+](=O)[O-])n[nH]1           COC1=CC([N+](=O)[O-])N=N1            26.6                    26.5
COc1cc[nH]n1                         COc1ccn[nH]1                         2.7                     2.6
COc1ccc(-c2cc(N)n[nH]2)cc1           COc1ccc(C2=NNC(=N)C2)cc1             12.5                    12.5
COc1ccc(-c2cc(N)n[nH]2)cc1           COc1ccc(-c2cc(=N)[nH][nH]2)cc1       19.9                    20.4
COc1ccc(-c2cc(N)n[nH]2)cc1           COc1ccc(-c2cc(N)[nH]n2)cc1           2.0                     1.7
COc1ccc(-c2cc(N)n[nH]2)cc1           COc1ccc(C2=NN=C(N)C2)cc1             12.6                    12.6
COc1ccc(-c2cc(OC(F)(F)F)[nH]n2)cc1   COc1ccc(-c2cc(OC(F)(F)F)n[nH]2)cc1   -2.5                    -2.4
COc1ccc(-c2cc(S(C)(=O)=O)[nH]n2)cc1  COc1ccc(-c2cc(S(C)(=O)=O)n[nH]2)cc1  0.5                     0.5
COc1ccc(-c2cc[nH]n2)cc1              COc1ccc(-c2ccn[nH]2)cc1              0.6                     0.5